Conformers, computed (gas phase, atoms numbered as in the SMILES, hydrogens last, ±0.1 kcal/mol):

NC[C@H]1CC[C@@H]2NCC[C@H]12:

conformer	shape	relative energy (kcal/mol)
1	H11-N1-C2-C3 -65°; N1-C2-C3-C4 65°	0.00
2	H11-N1-C2-C3 -178°; N1-C2-C3-C4 177°	0.08
3	H11-N1-C2-C3 58°; N1-C2-C3-C4 179°	0.45
4	H11-N1-C2-C3 60°; N1-C2-C3-C4 -58°	0.87
5	H11-N1-C2-C3 -66°; N1-C2-C3-C4 179°	0.96

NC[C@H]1CC[C@@H]2NCO[C@H]3O[C@H](OC(=O)c4ccccc4)[C@]32SC1:

conformer	shape	relative energy (kcal/mol)
1	H25-N1-C2-C3 -73°; N1-C2-C3-C4 57°; O11-C12-O13-C14 168°; C12-O13-C14-O15 2°; O13-C14-C16-C17 -179°	0.00
2	H25-N1-C2-C3 -73°; N1-C2-C3-C4 57°; O11-C12-O13-C14 166°; C12-O13-C14-O15 0°; O13-C14-C16-C17 -5°	0.01
3	H25-N1-C2-C3 54°; N1-C2-C3-C4 57°; O11-C12-O13-C14 168°; C12-O13-C14-O15 0°; O13-C14-C16-C17 -2°	0.26
4	H25-N1-C2-C3 -56°; N1-C2-C3-C4 -53°; O11-C12-O13-C14 165°; C12-O13-C14-O15 -1°; O13-C14-C16-C17 177°	1.60
5	H25-N1-C2-C3 -177°; N1-C2-C3-C4 59°; O11-C12-O13-C14 177°; C12-O13-C14-O15 -5°; O13-C14-C16-C17 177°	2.01